Reaction enthalpies from bond strengths, calculated (isolated molecules, 298.15 K, bond dissociation enthalpies in kJ/mol, from a machine-learned potential, ±2 kJ/mol)

[C-]#[N+]CCC#C + Cl (hydrogen chloride) → C#CCCl (chloromethylacetylene) + [C-]#[N+]C (methyl isocyanide)
Broken: C-C in [C-]#[N+]CCC#C 306, Cl-H in Cl (hydrogen chloride) 431
Formed: C-Cl in C#CCCl (chloromethylacetylene) 291, C-H in [C-]#[N+]C (methyl isocyanide) 401
ΔH = 737 - 692 = 45 kJ/mol

CC(=O)NCC=[N+]=[N-] + OO (hydrogen peroxide) → [N-]=[N+]=CCO + CC(=O)NO
Broken: C-N in CC(=O)NCC=[N+]=[N-] 324, O-O in OO (hydrogen peroxide) 210
Formed: C-O in [N-]=[N+]=CCO 321, N-O in CC(=O)NO 294
ΔH = 534 - 615 = -81 kJ/mol

COC(O)CCN + CCl (chloromethane) → CCN (ethylamine) + COC(O)CCl
Broken: C-C in COC(O)CCN 358, C-Cl in CCl (chloromethane) 350
Formed: C-C in CCN (ethylamine) 345, C-Cl in COC(O)CCl 357
ΔH = 708 - 702 = 6 kJ/mol